Enthalpies of isomers, calculated (isolated molecules, 298.15 K):

C11H20N2OSi (±0.7 kcal/mol)

isomer	relative enthalpy (kcal/mol)
Cc1cc(CO)ccc1[Si](C)(C)CNN	14.0
C[Si](C)(C)[C@H](c1ccccc1)[C@@H](O)NN	0.0

C9H12F3NO5S (±0.3 kcal/mol)

isomer	relative enthalpy (kcal/mol)
C[C@H]1O[C@H]2S[C@](NO)(C(F)(F)F)O[C@@H]2C[C@H]1C(=O)O	6.8
C[C@H]1O[C@H]2S[C@](NO)(C(F)(F)F)O[C@H]2C[C@@H]1C(=O)O	1.1
C[C@H]1O[C@H]2S[C@@](NO)(C(F)(F)F)O[C@H]2C[C@@H]1C(=O)O	0.2
C[C@H]1O[C@H]2S[C@](NO)(C(F)(F)F)O[C@H]2C[C@H]1C(=O)O	0.0

C7H12O5S2 (±0.2 kcal/mol)

isomer	relative enthalpy (kcal/mol)
CS(=O)(=O)[C@H]1CC[C@@H](S(C)(=O)=O)C1=O	2.9
CS(=O)(=O)[C@H]1CC[C@H](S(C)(=O)=O)C1=O	0.0

C14H9FN4O3S2 (±0.3 kcal/mol)

isomer	relative enthalpy (kcal/mol)
N#Cc1cc(O)cc2c1[C@H](NC(=O)c1cncnc1O)S[C@@H](F)S2	0.3
N#Cc1cc(O)cc2c1[C@H](NC(=O)c1cncnc1O)S[C@H](F)S2	0.0

C5H11NO (±0.17 kcal/mol)

isomer	relative enthalpy (kcal/mol)
NCC/C=C/CO	1.2
NCC/C=C\CO	0.0

C12H10N6O3S (±0.9 kcal/mol)

isomer	relative enthalpy (kcal/mol)
CC(=O)N(C(=O)c1nnsn1)c1occ2cc(NN)ccc12	42.2
CC(=O)c1ccc(S(=O)(=O)Nc2cnnnc2)c2[nH]cnc12	30.8
COc1ncnc(Oc2ccc([C@H](O)c3nnsn3)cc2)n1	13.1
O=C(c1n[nH]c(NS(=O)(=O)c2ccccc2)n1)c1ncc[nH]1	0.0

C13H13NO (±0.2 kcal/mol)

isomer	relative enthalpy (kcal/mol)
NC/C=C\c1cccc(-c2ccco2)c1	2.1
NC/C=C/c1cccc(-c2ccco2)c1	0.0

C5H7F2NO (±0.19 kcal/mol)

isomer	relative enthalpy (kcal/mol)
C/C=N\C(=O)CC(F)F	1.2
C/C=N/C(=O)CC(F)F	0.0